## Heats of reaction, calculated (gas phase, 298.15 K, ±0.03 eV)

| reaction | ΔH (eV) | ΔG (eV) | log10 K |
| --- | --- | --- | --- |
| CCC1CC=CC(=O)C1 + BrBr (bromine) ⇌ CCC1CC(=O)C(Br)C(Br)C1 | -1.059 | -0.555 | 9.4 |
| CCC1CC=CC(=O)C1 + Br (hydrogen bromide) ⇌ CCC1CC(=O)CC(Br)C1 | -0.605 | -0.140 | 2.4 |
| O=C(O)CC=CC=NF + BrBr (bromine) ⇌ O=C(O)CC(Br)C(Br)C=NF | -0.976 | -0.454 | 7.7 |
| O=C(O)CC=CC=NF ⇌ CC=CC=NF + O=C=O (carbon dioxide) | -0.365 | -0.815 | 13.8 |
| Cc1cncc(F)c1 + ClCl (chlorine) ⇌ Fc1cncc(CCl)c1 + Cl (hydrogen chloride) | -1.133 | -1.093 | 18.5 |
| Cc1cncc(F)c1 + O[N+](=O)[O-] (nitric acid) ⇌ Cc1cc(F)cnc1[N+](=O)[O-] + O (water) | -1.165 | -1.084 | 18.3 |
| C=CCC(C)C(=O)OC + ClCl (chlorine) ⇌ C=CCC(CCl)C(=O)OC + Cl (hydrogen chloride) | -1.214 | -1.195 | 20.2 |
| C=CCC(C)C(=O)OC + O (water) ⇌ COC(=O)C(C)CC(C)O | -0.582 | -0.053 | 0.9 |